A distorted molecule, calculated positions (Å), displacements from the relaxed shape (Å), forces (eV/Å, ±0.009) and work on the way back, half of force times distance (eV). Atoms in the order of the SMILES, hydrogens last

O=C[C@H](/C=C/C1CCC1)c1ccncc1:

atom x y z dx dy dz Fx Fy Fz work
O1 1.551 0.885 3.351 0.002 -0.030 0.005 1.719 -1.254 -2.686 -0.014
C2 2.228 0.382 2.413 0.032 -0.018 -0.057 -2.128 1.327 3.341 0.141
C3 1.819 0.415 0.966 -0.010 -0.007 -0.029 -0.461 0.987 0.949 0.015
C4 0.547 1.195 0.804 0.001 0.028 0.053 -1.905 -2.044 -3.140 0.113
C5 -0.431 0.795 -0.132 -0.010 0.007 -0.046 1.754 1.039 3.036 0.075
C6 -1.679 1.589 -0.327 -0.011 0.033 -0.001 0.979 -1.243 -0.561 0.026
C7 -2.038 1.942 -1.795 0.007 0.022 -0.009 -1.266 -2.680 0.653 0.037
C8 -3.521 1.621 -1.335 0.002 -0.044 0.089 -0.904 3.083 -3.422 0.221
C9 -3.002 0.823 -0.241 0.025 0.007 -0.007 -0.608 3.167 3.578 0.009
C10 1.793 -0.946 0.426 -0.050 0.044 -0.042 1.824 -0.825 -0.601 0.051
C11 1.152 -1.928 1.076 0.084 0.052 0.006 -4.106 -1.512 2.326 0.205
C12 1.076 -3.240 0.557 -0.030 0.030 -0.003 1.972 1.943 -0.649 -0.001
N13 1.813 -3.604 -0.488 -0.033 0.029 0.005 -1.180 -1.180 0.359 -0.003
C14 2.536 -2.667 -1.045 -0.047 0.013 0.019 2.776 -2.454 -3.246 0.112
C15 2.608 -1.416 -0.609 -0.009 -0.055 0.015 0.196 4.226 0.151 0.116
H16 3.164 -0.097 2.697 0.031 0.042 -0.003 0.355 -0.229 -0.295 -0.001
H17 2.615 0.988 0.538 -0.040 0.027 0.026 0.720 0.340 -0.745 0.019
H18 0.482 2.092 1.371 0.049 0.005 0.057 -0.269 0.593 0.180 0.000
H19 -0.386 -0.208 -0.592 -0.067 -0.067 0.050 0.170 0.753 0.046 0.030
H20 -1.718 2.456 0.316 -0.028 0.004 0.018 0.143 0.329 0.021 0.001
H21 -1.758 1.163 -2.550 -0.084 0.004 -0.077 0.201 0.565 0.877 0.041
H22 -1.730 2.872 -2.113 0.025 -0.031 0.038 0.298 2.040 -0.831 0.044
H23 -4.129 1.211 -2.149 0.024 0.028 0.019 -0.049 -0.376 0.448 0.002
H24 -4.008 2.584 -1.089 0.003 0.007 -0.006 0.186 -0.585 0.404 0.003
H25 -3.536 0.857 0.728 0.032 -0.014 0.021 0.275 -0.024 -0.456 0.000
H26 -2.911 -0.118 -0.514 -0.001 0.111 0.006 0.692 -4.602 -1.211 0.259
H27 0.434 -1.658 1.932 -0.002 0.091 0.015 1.296 -0.497 -1.150 0.033
H28 0.540 -4.006 0.987 0.027 0.047 -0.028 -1.281 -1.270 1.109 0.063
H29 3.229 -3.024 -1.934 0.053 -0.041 -0.018 -1.529 0.847 1.820 0.074
H30 3.218 -0.643 -1.073 -0.019 -0.009 0.060 0.130 -0.465 -0.307 0.008

Sum of the work: 1.679 eV. Energy above the relaxed shape: 1.665 eV